# Geometry, calculated (gas phase, Å, at the energy minimum)

## CC(=O)O/C=C/C=C\C=C\F, C8H9FO2

20
CC(=O)O/C=C/C=C\C=C\F C8H9FO2
C -2.0603 0.7523 -2.5362
C -0.7330 0.7800 -0.6134
H -1.0878 1.7951 -0.5192
H 3.1574 -0.8095 4.1229
C 0.6142 0.8670 1.4002
H 1.7538 0.9926 3.1439
C 1.4529 0.3537 2.3229
H 0.2865 1.8912 1.5301
H -3.1283 0.4114 -4.3327
O -2.4204 1.8811 -2.3523
O -1.1999 0.0906 -1.7095
C 2.8239 -1.3996 3.2818
H -2.9714 -1.0157 -3.2788
F 3.3325 -2.6393 3.2841
H -1.5835 -0.4702 -4.2077
C 0.1007 0.1756 0.2376
C -2.4674 -0.1344 -3.6700
C 1.9983 -0.9881 2.3209
H 1.7446 -1.6848 1.5341
H 0.3872 -0.8489 0.0415

Rotational constants (GHz): 3.549, 0.292, 0.271

## CC(=O)O/C=C/C=C/C=C/OC(F)(F)F, C9H9F3O3

24
CC(=O)O/C=C/C=C/C=C/OC(F)(F)F C9H9F3O3
F -0.5248 3.9215 -4.7936
H -0.3072 0.4591 1.7099
C -0.7483 1.7427 -3.1329
F -1.0332 2.6262 -6.4388
C 0.1792 -0.3429 -0.2598
O -0.6798 1.7193 -4.5168
C -0.2595 0.7175 -2.4351
C -0.3040 0.6791 -0.9916
C 0.6202 -1.4056 1.8850
H -0.7527 1.5259 -0.4827
H 0.6273 -1.1911 -0.7666
C 0.1349 -0.3778 1.1833
H 0.1849 -0.1135 -2.9682
H 1.3673 -1.3298 5.7097
C -1.1693 2.8061 -5.1418
H 1.3434 -3.1000 5.9247
C 0.8973 -2.2615 5.4033
C 1.0631 -2.4493 3.9285
O 1.5674 -3.3909 3.3839
O 0.5472 -1.3780 3.2594
H -1.2105 2.6150 -2.6946
F -2.4607 3.0057 -4.8699
H -0.1619 -2.1915 5.6420
H 1.0799 -2.2862 1.4626

Rotational constants (GHz): 3.240, 0.111, 0.109

## CC(=O)O/C=C/C=C/C=C\OC(F)(F)F, C9H9F3O3

24
CC(=O)O/C=C/C=C/C=C\OC(F)(F)F C9H9F3O3
C -2.3086 0.3920 3.9901
H -4.1630 1.4207 3.8788
C 2.2965 -0.2218 -1.5227
C 2.6186 -0.3225 -2.8136
F 2.6421 -1.6643 -5.2130
O 1.6173 -0.3114 -3.7750
C 2.0272 -0.4926 -5.0437
H 1.5009 -0.0151 1.0153
O -1.3924 0.3590 4.7629
H 3.1188 -0.2284 -0.8205
F 2.8816 0.4534 -5.4383
C 0.9501 -0.1060 -1.0103
O -2.1559 0.3152 2.6358
H 0.1376 -0.0995 -1.7262
F 0.9666 -0.4552 -5.8240
C 0.6796 -0.0075 0.3058
H 3.6277 -0.4073 -3.1838
C -3.7573 0.5218 4.3383
H -4.3068 -0.3288 3.9410
C -0.6545 0.1095 0.8460
H -3.8639 0.5696 5.4155
C -0.8694 0.2015 2.1614
H -1.4959 0.1230 0.1646
H -0.0969 0.1950 2.9154

Rotational constants (GHz): 2.256, 0.125, 0.121

## CC(=O)O/C=C/C=C\C=C/OC(F)(F)F, C9H9F3O3

24
CC(=O)O/C=C/C=C\C=C/OC(F)(F)F C9H9F3O3
O -2.9519 -0.0117 -1.3549
C -4.8898 0.2928 -2.6418
C -0.1514 -0.7864 0.9058
F 5.3497 1.6699 2.1548
H -4.8192 1.3690 -2.5013
C -0.9491 -0.2231 -0.1607
F 5.9046 0.0553 0.8593
C 1.1420 -0.5021 1.1670
C 5.1648 0.3686 1.9244
F 5.6074 -0.3114 2.9617
H -4.3577 0.0432 -3.5575
C 3.2384 0.6931 0.6853
H 3.8448 1.3865 0.1246
H -5.9272 -0.0109 -2.7172
C 1.9591 0.4268 0.4155
H 1.5394 0.9583 -0.4255
C -4.2515 -0.4102 -1.4864
C -2.2277 -0.5731 -0.3290
H -0.5178 0.4963 -0.8433
H -2.7653 -1.2785 0.2866
H -0.6501 -1.5028 1.5475
H 1.6173 -1.0005 2.0001
O 3.8657 0.0624 1.7494
O -4.7745 -1.2117 -0.7645

Rotational constants (GHz): 2.672, 0.127, 0.124

## CC(=O)O/C=C/C=C\C=C\OC(F)(F)F, C9H9F3O3

24
CC(=O)O/C=C/C=C\C=C\OC(F)(F)F C9H9F3O3
C -1.0971 0.8730 -0.6592
H -2.6598 -0.2927 -1.4087
C -1.1998 -1.6087 -0.5155
C 3.6958 3.6383 1.7060
F -1.4483 -6.0979 -0.3004
H 4.0717 4.6490 1.8115
F -2.2663 -5.1386 -2.0478
C 0.6906 2.2731 0.1923
C -1.7073 -0.3071 -0.8933
H -0.2541 -1.6967 0.0012
H -2.8247 -2.7569 -1.3003
O -1.3459 -3.9488 -0.4084
H -1.5923 1.7742 -0.9995
C 2.3826 3.6722 0.9908
H 0.7228 0.1999 0.3775
C 0.1717 1.0553 0.0112
O 1.8108 4.6510 0.6009
H 0.2336 3.1970 -0.1289
F -3.2954 -4.9954 -0.1736
H 3.5659 3.1805 2.6843
O 1.9003 2.4045 0.8342
H 4.4016 3.0285 1.1463
C -1.8731 -2.7259 -0.7900
C -2.0834 -5.0281 -0.7308

Rotational constants (GHz): 1.928, 0.129, 0.124

## CC(=O)O/C=C/C=C\C=C\S(C)(=O)=O, C9H12O4S

26
CC(=O)O/C=C/C=C\C=C\S(C)(=O)=O C9H12O4S
H -2.2194 3.1576 -4.1353
S -1.5820 0.9291 -3.7105
H 0.7577 -3.6302 5.5049
C -0.2120 1.5185 -2.7968
C 0.9121 -0.2709 1.0273
C -2.7065 2.2913 -3.6962
O -2.1868 -0.1473 -2.9806
C 0.0958 0.9692 -1.6139
H -0.6619 -3.0151 4.6172
H 0.3777 2.2860 -3.2810
H 0.0237 -0.7144 0.5994
O 2.1659 -1.7089 4.5379
O 0.7020 -1.7643 2.8154
H 2.2431 -0.3725 2.7088
C 1.6018 0.8002 0.3461
C 1.2491 1.3567 -0.8335
H -3.5527 1.9867 -4.3082
C 1.2024 -2.1928 4.0154
C 1.3673 -0.7389 2.1939
O -1.1551 0.7376 -5.0655
H -0.5589 0.1884 -1.2470
H 1.8679 2.1491 -1.2344
H 2.4893 1.1809 0.8377
H 0.4216 -4.1560 3.8364
C 0.3778 -3.3248 4.5373
H -3.0199 2.4848 -2.6748

Rotational constants (GHz): 1.606, 0.162, 0.152